**Proton affinities of CC(C)CC(=O)C=CCN(C)C (computed, isolated molecules, 298.15 K, machine-learned potential, ±0.02 eV)**

ion formed	atom	proton affinity (eV)
CC(C)CC(=O)C=CC[NH+](C)C	N	10.312
CC(C)CC(=[OH+])C=CCN(C)C	O	9.152